Relaxed molecules: computed positions (Å); atoms in the order of the SMILES, hydrogens last

20
C5H10BNO3
C 2.023 0.601 2.444
C 1.291 -0.112 1.806
C 0.435 -0.950 0.973
C 0.483 -0.521 -0.504
N -0.294 -1.479 -1.261
O 1.828 -0.596 -0.967
C -0.094 0.876 -0.710
B -1.636 1.037 -0.378
O -2.512 0.001 -0.448
O -2.091 2.274 -0.029
H 2.653 1.225 3.030
H 0.775 -1.985 1.037
H -0.594 -0.912 1.333
H 0.103 -2.402 -1.142
H -0.208 -1.253 -2.246
H 2.361 -0.006 -0.426
H 0.067 1.142 -1.760
H 0.486 1.593 -0.128
H -2.036 -0.797 -0.738
H -3.039 2.268 0.114

Bonds of each atom but hydrogen, with their lengths:
C1: C2 1.205, H11 1.063
C2: C1 1.205, C3 1.459
C3: C2 1.459, C4 1.539, H12 1.091, H13 1.091
C4: C3 1.539, N5 1.447, O6 1.424, C7 1.525
N5: C4 1.447, H14 1.012, H15 1.014
O6: C4 1.424, H16 0.962
C7: C4 1.525, B8 1.586, H17 1.095, H18 1.091
B8: C7 1.586, O9 1.359, O10 1.363
O9: B8 1.359, H19 0.973
O10: B8 1.363, H20 0.959

Triple bond: C1#C2

SMILES: C#CC[C@](N)(O)CB(O)O

---

26
C10H14N2
C -2.578 -2.006 0.490
N -1.318 -1.829 -0.205
C -0.242 -2.508 0.500
C -1.020 -0.413 -0.475
C 0.046 -0.324 -1.525
C 1.168 0.380 -1.394
C 1.508 1.186 -0.177
C 1.730 2.658 -0.587
C 2.187 3.475 0.536
N 2.549 4.091 1.446
C 0.461 1.081 0.890
C -0.668 0.387 0.749
H -2.573 -1.612 1.517
H -2.807 -3.070 0.546
H -3.376 -1.514 -0.065
H -0.126 -2.165 1.537
H 0.700 -2.346 -0.021
H -0.450 -3.576 0.513
H -1.944 -0.007 -0.900
H -0.137 -0.896 -2.425
H 1.893 0.388 -2.201
H 2.461 0.829 0.229
H 2.474 2.718 -1.382
H 0.798 3.076 -0.969
H 0.651 1.624 1.809
H -1.380 0.374 1.566

Bonds of each atom but hydrogen, with their lengths:
C1: N2 1.450, H13 1.100, H14 1.090, H15 1.089
N2: C1 1.450, C3 1.455, C4 1.472
C3: N2 1.455, H16 1.098, H17 1.089, H18 1.088
C4: N2 1.472, C5 1.499, C12 1.504, H19 1.095
C5: C4 1.499, C6 1.331, H20 1.082
C6: C5 1.331, C7 1.499, H21 1.085
C7: C6 1.499, C8 1.544, C11 1.499, H22 1.096
C8: C7 1.544, C9 1.462, H23 1.090, H24 1.091
C9: C8 1.462, N10 1.157
N10: C9 1.157
C11: C7 1.499, C12 1.333, H25 1.084
C12: C4 1.504, C11 1.333, H26 1.084

Double bonds: C5=C6, C11=C12
Triple bond: C9#N10

C7 [C@@H]: H22, C8, C11 clockwise seen from C6

SMILES: CN(C)[C@@H]1C=C[C@@H](CC#N)C=C1